## Calculated enthalpies of homolysis (isolated molecules, 298.15 K, from a machine-learned potential, ±0.5 kcal/mol)

### C=CC(NC=CCN)C1CC1

bond	radicals formed	enthalpy of homolysis (kcal/mol)
C-C	[CH]=C (vinyl radical) + NCC=CN[CH]C1CC1	89.8
C-N	C=C[CH]C1CC1 + [NH]C=CCN	54.9
C-N	C=CC([NH])C1CC1 + [CH]=CCN	100.0
C-C	[CH]=CNC(C=C)C1CC1 + [CH2]N	94.9
C-N	[CH2]C=CNC(C=C)C1CC1 + [NH2] (amino radical)	67.8
C-C	C=C[CH]NC=CCN + [CH]1CC1	73.8
C-H	[CH]=CC(NC=CCN)C1CC1 + [H] (hydrogen atom)	111.2
C-H	C=[C]C(NC=CCN)C1CC1 + [H] (hydrogen atom)	107.0
C-H	C=C[C](NC=CCN)C1CC1 + [H] (hydrogen atom)	73.8
N-H	C=CC([N]C=CCN)C1CC1 + [H] (hydrogen atom)	84.9
C-H	C=CC(N[C]=CCN)C1CC1 + [H] (hydrogen atom)	106.4
C-H	C=CC(NC=[C]CN)C1CC1 + [H] (hydrogen atom)	110.7
C-H	C=CC(NC=C[CH]N)C1CC1 + [H] (hydrogen atom)	79.4
N-H	C=CC(NC=CC[NH])C1CC1 + [H] (hydrogen atom)	100.5
C-H	C=CC(NC=CCN)[C]1CC1 + [H] (hydrogen atom)	106.2
C-H	C=CC(NC=CCN)C1[CH]C1 + [H] (hydrogen atom)	109.0

### C=CC(NC=CCO)OC(C)=O

bond	radicals formed	enthalpy of homolysis (kcal/mol)
C-C	[CH]=C (vinyl radical) + CC(=O)O[CH]NC=CCO	97.9
C-N	C=C[CH]OC(C)=O + [NH]C=CCO	60.5
C-N	C=CC([NH])OC(C)=O + [CH]=CCO	103.3
C-C	[CH]=CNC(C=C)OC(C)=O + [CH2]O	99.3
C-O	[CH2]C=CNC(C=C)OC(C)=O + [OH] (hydroxyl radical)	78.2
C-O	C=C[CH]NC=CCO + CC([O])=O	72.4
C-O	C=CC([O])NC=CCO + C[C]=O (acetyl radical)	99.9
C-C	C=CC(NC=CCO)O[C]=O + [CH3] (methyl radical)	93.7
C-H	[CH]=CC(NC=CCO)OC(C)=O + [H] (hydrogen atom)	112.5
C-H	C=[C]C(NC=CCO)OC(C)=O + [H] (hydrogen atom)	110.7
C-H	C=C[C](NC=CCO)OC(C)=O + [H] (hydrogen atom)	83.4
N-H	C=CC([N]C=CCO)OC(C)=O + [H] (hydrogen atom)	89.0
C-H	C=CC(N[C]=CCO)OC(C)=O + [H] (hydrogen atom)	107.3
C-H	C=CC(NC=[C]CO)OC(C)=O + [H] (hydrogen atom)	111.4
C-H	C=CC(NC=C[CH]O)OC(C)=O + [H] (hydrogen atom)	80.3
O-H	C=CC(NC=CC[O])OC(C)=O + [H] (hydrogen atom)	105.7
C-H	[CH2]C(=O)OC(C=C)NC=CCO + [H] (hydrogen atom)	98.4

### C=CC(NC=CCl)C(=C)C

bond	radicals formed	enthalpy of homolysis (kcal/mol)
C-C	[CH]=C (vinyl radical) + C=C(C)[CH]NC=CCl	79.7
C-N	C=C[CH]C(=C)C + [NH]C=CCl	48.4
C-N	C=CC([NH])C(=C)C + [CH]=CCl	103.2
C-Cl	[CH]=CNC(C=C)C(=C)C + [Cl] (chlorine atom)	98.6
C-C	C=C[CH]NC=CCl + C=[C]C	75.8
C-C	C=[C]C(C=C)NC=CCl + [CH3] (methyl radical)	99.7
C-H	[CH]=CC(NC=CCl)C(=C)C + [H] (hydrogen atom)	111.6
C-H	C=[C]C(NC=CCl)C(=C)C + [H] (hydrogen atom)	109.8
C-H	C=C[C](NC=CCl)C(=C)C + [H] (hydrogen atom)	74.2
N-H	C=CC([N]C=CCl)C(=C)C + [H] (hydrogen atom)	86.3
C-H	C=CC(N[C]=CCl)C(=C)C + [H] (hydrogen atom)	107.5
C-H	C=CC(NC=[C]Cl)C(=C)C + [H] (hydrogen atom)	113.1
C-H	[CH]=C(C)C(C=C)NC=CCl + [H] (hydrogen atom)	111.9
C-H	[CH2]C(=C)C(C=C)NC=CCl + [H] (hydrogen atom)	89.7

### C=CC(NC=CF)S(C)=O

bond	radicals formed	enthalpy of homolysis (kcal/mol)
C-C	[CH]=C (vinyl radical) + CS(=O)[CH]NC=CF	90.0
C-N	C=C[CH]S(C)=O + [NH]C=CF	56.2
C-N	C=CC([NH])S(C)=O + [CH]=CF	100.1
C-F	[CH]=CNC(C=C)S(C)=O + [F] (fluorine atom)	123.1
C-S	C=C[CH]NC=CF + C[S]=O	31.9
C-S	C=CC(NC=CF)[S]=O + [CH3] (methyl radical)	55.9
C-H	[CH]=CC(NC=CF)S(C)=O + [H] (hydrogen atom)	112.0
C-H	C=[C]C(NC=CF)S(C)=O + [H] (hydrogen atom)	109.8
C-H	C=C[C](NC=CF)S(C)=O + [H] (hydrogen atom)	80.9
N-H	C=CC([N]C=CF)S(C)=O + [H] (hydrogen atom)	83.5
C-H	C=CC(N[C]=CF)S(C)=O + [H] (hydrogen atom)	106.8
C-H	C=CC(NC=[C]F)S(C)=O + [H] (hydrogen atom)	115.3
C-H	[CH2]S(=O)C(C=C)NC=CF + [H] (hydrogen atom)	102.1